Computed heats of reaction (isolated molecules, 298.15 K, ±3 kJ/mol)

| reaction | ΔH (kJ/mol) | Gibbs energy of reaction (kJ/mol) |
| --- | --- | --- |
| C[Si](C)(C)C1CCC2=CC=CC21 ⇌ C[Si](C)(C)C1C=CC2=CC=CC21 + hydrogen ([H][H]) | 99.2 | 64.7 |
| ClC1(Cl)C=CC2=CC=CC21 + hydrogen chloride (Cl) ⇌ ClC1C=CC2=CC=CC21 + chlorine (ClCl) | 113.8 | 110.6 |
| ClCC1C=CC2=CCC(Cl)C21 ⇌ ClCC1C=CC2=CC=CC21 + hydrogen chloride (Cl) | 60.3 | 16.2 |
| FC(F)(F)C1C(Br)CC2=CC=CC21 ⇌ FC(F)(F)C1C=CC2=CC=CC21 + hydrogen bromide (Br) | 54.8 | 9.3 |
| FC(F)(F)OC1C=CC2(Br)C(Br)C=CC12 ⇌ FC(F)(F)OC1C=CC2=CC=CC21 + bromine (BrBr) | 122.2 | 72.8 |
| FC(F)(F)c1ccc(C2C(Br)CC3=CC=CC32)cc1 ⇌ FC(F)(F)c1ccc(C2C=CC3=CC=CC32)cc1 + hydrogen bromide (Br) | 62.4 | 16.6 |